Calculated heats of reaction (gas phase, 298.15 K, ±0.5 kcal/mol)

reaction	type	heat of reaction (kcal/mol)
C=C(N)C=CO + water, O ⇌ C=C(N)C(O)CO	addition of water to the C=C bond	-3.8
COC1CCCCS1 + chlorine, ClCl ⇌ COC1(Cl)CCCCS1 + hydrogen chloride, Cl	chlorination of a saturated carbon	-33.7
COOCCC(C)=O + hydrogen, [H][H] ⇌ COOCCC(C)O	hydrogenation of the C=O bond	-14.1
OOC=CCl + bromine, BrBr ⇌ OOC(Br)C(Cl)Br	addition of bromine to the C=C bond	-25.6
COCCCCC#N + methane, C ⇌ acetonitrile, CC#N + CCCCOC	exchange of groups with methane	2.9
C#Cc1coc(C#N)n1 + methane, C ⇌ acetylene, C#C + Cc1coc(C#N)n1	exchange of groups with methane	3.3